## Geometry and vibrations, computed (gas phase, Å, at the energy minimum)

### O=C(Oc1occ2cnccc12)c1ncc[nH]1, C11H7N3O3

24
O=C(Oc1occ2cnccc12)c1ncc[nH]1 C11H7N3O3
O -0.9383 -0.1429 1.7423
C -1.2947 0.3037 0.6862
O -0.7621 -0.0482 -0.5179
C 0.2433 -0.9563 -0.4649
O -0.1126 -2.2452 -0.3071
C 1.0183 -2.9955 -0.3476
C 2.0968 -2.1758 -0.5396
C 3.5061 -2.3768 -0.6675
N 4.3318 -1.3908 -0.8543
C 3.8246 -0.1009 -0.9317
C 2.5117 0.2337 -0.8247
C 1.5901 -0.8321 -0.6186
C -2.3564 1.2992 0.5428
N -2.8033 1.8788 -0.5514
C -3.7832 2.7284 -0.1225
C -3.9230 2.6560 1.2439
N -3.0042 1.7381 1.6539
H 0.8874 -4.0538 -0.2288
H 3.9266 -3.3744 -0.6112
H 4.5724 0.6619 -1.0916
H 2.1877 1.2610 -0.8976
H -4.3333 3.3443 -0.8107
H -4.5761 3.1631 1.9295
H -2.8096 1.4246 2.5890

Harmonic vibrations (cm^-1): 27, 32, 59, 86, 144, 186, 191, 204, 266, 327, 359, 435, 497, 513, 561, 573, 601, 603, 630, 660, 672, 713, 758, 764, 771, 777, 784, 809, 858, 888, 912, 928, 938, 978, 980, 1006, 1078, 1106, 1114, 1157, 1171, 1188, 1196, 1231, 1271, 1318, 1333, 1383, 1409, 1432, 1465, 1483, 1493, 1507, 1564, 1573, 1612, 1699, 1799, 3157, 3197, 3216, 3265, 3289, 3296, 3655
Zero-point energy: 449 kJ/mol
Entropy at 298.15 K (vibrations below 60 cm^-1 counted as 60): 476.5 J/(mol K)
Rotational constants (GHz): 1.431, 0.232, 0.217

### COC(=O)C[C@@H](C)N, C5H11NO2

19
COC(=O)C[C@@H](C)N C5H11NO2
C 0.5639 3.1130 -1.3824
O 0.8084 1.7045 -1.3058
C 0.0279 1.0495 -0.4330
O -0.8228 1.5944 0.2271
C 0.3588 -0.4175 -0.4040
C -0.5128 -1.2140 0.5521
C -0.1808 -2.6913 0.4484
N -0.2515 -0.7611 1.9169
H 1.2689 3.4909 -2.1132
H 0.7277 3.5776 -0.4136
H -0.4579 3.3031 -1.6996
H 1.4070 -0.5192 -0.1161
H 0.2680 -0.7967 -1.4235
H -1.5594 -1.0640 0.2599
H 0.8631 -2.8592 0.7137
H -0.8020 -3.2746 1.1281
H -0.3508 -3.0598 -0.5625
H -0.7414 -1.3526 2.5753
H -0.6143 0.1768 2.0323

Harmonic vibrations (cm^-1): 40, 100, 151, 158, 178, 243, 304, 319, 334, 379, 454, 483, 603, 717, 857, 889, 909, 937, 990, 1040, 1048, 1117, 1186, 1186, 1214, 1233, 1244, 1284, 1361, 1389, 1415, 1441, 1452, 1481, 1497, 1500, 1509, 1509, 1657, 1788, 2985, 3036, 3052, 3066, 3100, 3112, 3121, 3148, 3181, 3502, 3587
Zero-point energy: 434 kJ/mol
Entropy at 298.15 K (vibrations below 60 cm^-1 counted as 60): 395.5 J/(mol K)
Rotational constants (GHz): 5.101, 1.046, 0.928

### Fc1nnnn1COc1ncnc2c1CSCC2, C9H9FN6OS

27
Fc1nnnn1COc1ncnc2c1CSCC2 C9H9FN6OS
F 3.8467 1.7170 -0.0905
C 3.6564 0.8251 0.8344
N 3.9592 0.9447 2.0888
N 3.6097 -0.2606 2.6336
N 3.1321 -1.0599 1.7470
N 3.1474 -0.3867 0.5710
C 2.6154 -0.9581 -0.6410
O 1.2294 -1.1850 -0.5428
C 0.4266 -0.0928 -0.5770
N 0.9705 1.0893 -0.7631
C 0.1091 2.1168 -0.7826
N -1.1955 2.0514 -0.6187
C -1.7284 0.8260 -0.4238
C -0.9454 -0.3198 -0.4082
C -1.4565 -1.7199 -0.2108
S -3.2019 -1.9055 -0.6116
C -3.7635 -0.4826 0.3426
C -3.2184 0.8118 -0.2318
H 2.8589 -0.2805 -1.4542
H 3.0539 -1.9391 -0.7820
H 0.5403 3.0955 -0.9432
H -1.2786 -2.0428 0.8170
H -0.9130 -2.4047 -0.8588
H -3.4573 -0.6153 1.3814
H -4.8508 -0.4901 0.3113
H -3.4667 1.6555 0.4140
H -3.6794 1.0102 -1.2011

Harmonic vibrations (cm^-1): 24, 31, 59, 82, 88, 144, 150, 211, 236, 266, 282, 319, 338, 350, 405, 449, 482, 508, 544, 565, 629, 647, 685, 697, 718, 723, 724, 784, 794, 815, 841, 880, 894, 962, 975, 988, 1013, 1038, 1045, 1119, 1125, 1143, 1172, 1201, 1214, 1232, 1246, 1272, 1293, 1298, 1318, 1323, 1332, 1380, 1388, 1412, 1455, 1465, 1469, 1478, 1481, 1492, 1540, 1611, 1632, 1640, 3042, 3047, 3050, 3093, 3112, 3114, 3122, 3185, 3196
Zero-point energy: 515 kJ/mol
Entropy at 298.15 K (vibrations below 60 cm^-1 counted as 60): 510.2 J/(mol K)
Rotational constants (GHz): 0.837, 0.221, 0.198

### NC[C@@H](N)C=O, C3H8N2O

14
NC[C@@H](N)C=O C3H8N2O
N -0.6502 -0.8201 1.3575
C -1.0430 0.2150 0.4137
C 0.1003 0.4050 -0.5733
N 1.2921 0.8903 0.0986
C 0.3962 -0.9190 -1.2411
O 1.5123 -1.3199 -1.4596
H 0.2115 -0.5338 1.8058
H -1.3465 -0.9456 2.0779
H -1.9335 -0.1137 -0.1263
H -1.2731 1.1832 0.8722
H -0.2454 1.0676 -1.3798
H 2.1106 0.4925 -0.3466
H 1.3592 1.8957 0.0502
H -0.4904 -1.4973 -1.5492

Harmonic vibrations (cm^-1): 114, 167, 241, 257, 294, 343, 378, 610, 661, 823, 867, 887, 938, 964, 1038, 1101, 1149, 1200, 1213, 1289, 1352, 1406, 1419, 1426, 1516, 1643, 1647, 1785, 2959, 2970, 2996, 3062, 3505, 3507, 3600, 3607
Zero-point energy: 317 kJ/mol
Entropy at 298.15 K (vibrations below 60 cm^-1 counted as 60): 337.9 J/(mol K)
Rotational constants (GHz): 5.263, 2.790, 2.338

### C=C(C#N)c1cnsc1OCC, C8H8N2OS

20
C=C(C#N)c1cnsc1OCC C8H8N2OS
C -1.9906 -0.7023 1.1171
C -1.0166 -0.1916 1.8905
C -1.2438 -0.1192 3.3119
N -1.4000 -0.0492 4.4573
C 0.2818 0.3076 1.4378
C 1.2824 0.8408 2.2939
N 2.4077 1.2482 1.7477
S 2.3324 1.0095 0.1176
C 0.7472 0.3400 0.1371
O 0.0721 -0.0797 -0.9365
C 0.7645 0.0266 -2.1895
C -0.1647 -0.4663 -3.2663
H -2.9105 -1.0451 1.5645
H -1.8677 -0.7771 0.0496
H 1.1679 0.9290 3.3661
H 1.6741 -0.5755 -2.1349
H 1.0425 1.0714 -2.3460
H -1.0600 0.1495 -3.3100
H -0.4548 -1.4972 -3.0767
H 0.3363 -0.4193 -4.2313

Harmonic vibrations (cm^-1): 29, 72, 94, 101, 141, 143, 243, 246, 272, 329, 331, 346, 438, 494, 530, 579, 626, 670, 691, 744, 756, 796, 831, 865, 923, 929, 936, 997, 1080, 1146, 1185, 1229, 1254, 1312, 1324, 1354, 1400, 1429, 1451, 1486, 1495, 1510, 1528, 1598, 1645, 2278, 3027, 3057, 3075, 3140, 3144, 3180, 3198, 3286
Zero-point energy: 389 kJ/mol
Entropy at 298.15 K (vibrations below 60 cm^-1 counted as 60): 453.4 J/(mol K)
Rotational constants (GHz): 1.238, 0.610, 0.411

### COc1ccc([C@@H]2C(=O)NC(=O)[C@@H]2P(C)C)cc1, C13H16NO3P

34
COc1ccc([C@@H]2C(=O)NC(=O)[C@@H]2P(C)C)cc1 C13H16NO3P
C -2.7119 -0.9066 -4.1221
O -2.8012 0.2038 -3.2494
C -1.7594 0.4038 -2.4019
C -0.6262 -0.4031 -2.3428
C 0.3862 -0.1044 -1.4335
C 0.2841 0.9815 -0.5728
C 1.3222 1.2643 0.4739
C 2.7600 1.0262 0.0215
O 3.2370 1.2109 -1.0671
N 3.4599 0.6000 1.1363
C 2.6767 0.3763 2.2552
O 3.1086 0.1030 3.3479
C 1.2292 0.5019 1.8219
P 0.5233 -1.2338 1.6862
C 0.6088 -1.7091 3.4565
C -1.2724 -0.8526 1.6167
C -0.8505 1.7918 -0.6603
C -1.8652 1.5109 -1.5580
H -2.6509 -1.8423 -3.5640
H -1.8472 -0.8205 -4.7819
H -3.6210 -0.8959 -4.7132
H -0.5127 -1.2553 -2.9940
H 1.2623 -0.7367 -1.4048
H 1.2875 2.3339 0.7054
H 4.4595 0.4778 1.1403
H 0.6691 1.0492 2.5812
H 0.1539 -0.9590 4.1050
H 1.6398 -1.8599 3.7638
H 0.0678 -2.6490 3.5686
H -1.5518 -0.0804 2.3355
H -1.8048 -1.7702 1.8696
H -1.5733 -0.5451 0.6183
H -0.9436 2.6526 -0.0098
H -2.7440 2.1356 -1.6282

Harmonic vibrations (cm^-1): 31, 40, 56, 72, 103, 113, 140, 151, 176, 196, 204, 210, 233, 256, 260, 273, 288, 302, 380, 414, 424, 480, 501, 536, 565, 590, 638, 647, 651, 669, 697, 716, 725, 746, 766, 808, 824, 840, 844, 865, 872, 914, 929, 947, 963, 972, 974, 1031, 1047, 1081, 1130, 1152, 1183, 1184, 1202, 1213, 1215, 1222, 1291, 1293, 1319, 1324, 1336, 1340, 1354, 1368, 1377, 1457, 1463, 1465, 1473, 1480, 1482, 1507, 1518, 1558, 1629, 1665, 1792, 1835, 3024, 3025, 3026, 3030, 3073, 3093, 3108, 3113, 3146, 3154, 3161, 3169, 3196, 3206, 3224, 3626
Zero-point energy: 714 kJ/mol
Entropy at 298.15 K (vibrations below 60 cm^-1 counted as 60): 566.2 J/(mol K)
Rotational constants (GHz): 0.697, 0.243, 0.205